Conformers of N#Cc1ccc(/C=C/C=N\[C@@H]2CO2)cc1 (computed, gas phase, atoms numbered as in the SMILES, hydrogens last, machine-learned potential, ±0.4 kJ/mol):

conformer: shape | energy above the lowest (kJ/mol)
- 1: C5-C6-C7-C8 1°; C7-C8-C9-N10 180°; C9-N10-C11-C12 96° | 0.00
- 2: C5-C6-C7-C8 180°; C7-C8-C9-N10 -180°; C9-N10-C11-C12 -135° | 8.74
- 3: C5-C6-C7-C8 9°; C7-C8-C9-N10 -179°; C9-N10-C11-C12 -131° | 8.88